Reaction thermochemistry (calculated, gas phase, 298.15 K, ±1 kcal/mol):

{"reaction": "Cc1c(Cl)c(CN)c(F)c(C=NC2CCCC2)c1P(C)C + chlorine, ClCl → Cc1c(Cl)c(CN)c(F)c(C=NC2(Cl)CCCC2)c1P(C)C + hydrogen chloride, Cl", "heat_of_reaction_kcal_per_mol": -34.7, "delta_g_kcal_per_mol": -34.3}
{"reaction": "Cc1c(Cl)c(CN)c(F)c(C=NC2CCCC2)c1P(C)C + chlorine, ClCl → Cc1c(Cl)c(C(N)Cl)c(F)c(C=NC2CCCC2)c1P(C)C + hydrogen chloride, Cl", "heat_of_reaction_kcal_per_mol": -32.6, "delta_g_kcal_per_mol": -31.5}
{"reaction": "Cc1c(Cl)c(CN)c(F)c(C=NC2CCCC2)c1P(C)C + methane, C → methylamine, CN + Cc1c(F)c(C=NC2CCCC2)c(P(C)C)c(C)c1Cl", "heat_of_reaction_kcal_per_mol": 2.7, "delta_g_kcal_per_mol": 0.4}
{"reaction": "Cc1c(Cl)c(CN)c(F)c(C=NC2CCCC2)c1P(C)C + hydrogen, [H][H] → Cc1c(Cl)c(CN)c(F)c(CNC2CCCC2)c1P(C)C", "heat_of_reaction_kcal_per_mol": -19.2, "delta_g_kcal_per_mol": -11.6}
{"reaction": "Cc1c(Cl)c(N(C)C)cc(Cl)c1SC1CCC1 + nitric acid, O[N+](=O)[O-] → Cc1c(Cl)c(N(C)C)c([N+](=O)[O-])c(Cl)c1SC1CCC1 + water, O", "heat_of_reaction_kcal_per_mol": -20.3, "delta_g_kcal_per_mol": -19.7}
{"reaction": "Cc1c(Cl)c(N(C)C)cc(Cl)c1SC1CCC1 + hydrogen, [H][H] → CCC(C)Sc1c(Cl)cc(N(C)C)c(Cl)c1C", "heat_of_reaction_kcal_per_mol": -35.9, "delta_g_kcal_per_mol": -28.4}
{"reaction": "Cc1c(Cl)c(N(C)C)cc(Cl)c1SC1CCC1 + hydrogen, [H][H] → CCCCSc1c(Cl)cc(N(C)C)c(Cl)c1C", "heat_of_reaction_kcal_per_mol": -33.3, "delta_g_kcal_per_mol": -26.0}
{"reaction": "Cc1c(Cl)c(N(C)C)cc(Cl)c1SC1CCC1 + chlorine, ClCl → Cc1c(Cl)c(N(C)C)c(Cl)c(Cl)c1SC1CCC1 + hydrogen chloride, Cl", "heat_of_reaction_kcal_per_mol": -22.2, "delta_g_kcal_per_mol": -22.2}
{"reaction": "Cc1c(Cl)c(N(C)C)cc(Cl)c1SC1CCC1 + chlorine, ClCl → Cc1c(Cl)c(N(C)C)cc(Cl)c1SC1CCC1Cl + hydrogen chloride, Cl", "heat_of_reaction_kcal_per_mol": -32.7, "delta_g_kcal_per_mol": -31.7}
{"reaction": "Cc1c(Cl)c(N(C)C)cc(Cl)c1SC1CCC1 + chlorine, ClCl → Cc1c(Cl)c(N(C)C)cc(Cl)c1SC1(Cl)CCC1 + hydrogen chloride, Cl", "heat_of_reaction_kcal_per_mol": -31.6, "delta_g_kcal_per_mol": -29.9}
{"reaction": "Cc1c(Cl)c(N(C)C)cc(Cl)c1SC1CCC1 + hydrogen peroxide, OO → Cc1c(Cl)c(N(C)C)cc(Cl)c1S(=O)C1CCC1 + water, O", "heat_of_reaction_kcal_per_mol": -48.0, "delta_g_kcal_per_mol": -46.5}